Interaction energies (computed, gas phase, molecules kept rigid in the shapes that they have in contact, zero with the same shapes far apart, ±0.1 kcal/mol):

CO (methanol) and CN (methylamine), H···N:

distance (Å)  energy (kcal/mol)
1.51          -2.5
1.71          -6.8
1.91          -7.7
2.11          -7.2
2.31          -6.2
2.61          -4.7
2.91          -3.4
3.41          -2.0
3.91          -1.3
4.91          -0.5
5.91          -0.3
7.91          -0.1

C/N=C/CC#N and Cl (hydrogen chloride), N···H:

distance (Å)  energy (kcal/mol)
1.36          -3.2
1.56          -7.8
1.76          -8.9
1.96          -8.3
2.16          -7.1
2.46          -5.3
2.76          -3.7
3.26          -2.0
3.76          -1.1
4.76          -0.4
5.76          -0.1
7.76          0.0

OCC(Cl)Cl and CBr (bromomethane), H···Br:

distance (Å)  energy (kcal/mol)
2.28          -1.8
2.48          -3.7
2.68          -4.2
2.88          -3.9
3.08          -3.4
3.38          -2.6
3.68          -2.0
4.18          -1.2
4.68          -0.8
5.68          -0.3
6.68          -0.2
8.68          -0.1

NC[C@@H](O)N=O and CNC(C)=O (N-methylacetamide), N···C:

distance (Å)  energy (kcal/mol)
2.71          -5.2
2.91          -8.0
3.11          -8.7
3.31          -8.3
3.51          -7.4
3.81          -5.9
4.11          -4.6
4.61          -3.0
5.11          -2.0
6.11          -0.9
7.11          -0.5
9.11          -0.2

C=NC[S@@](C)=O and C#C (acetylene), O···H:

distance (Å)  energy (kcal/mol)
1.69          -2.3
1.89          -4.6
2.09          -5.2
2.29          -4.9
2.49          -4.3
2.79          -3.3
3.09          -2.5
3.59          -1.6
4.09          -1.0
5.09          -0.4
6.09          -0.2
8.09          -0.1

FC(F)F (fluoroform) and S=C=S (carbon disulfide), C···S:

distance (Å)  energy (kcal/mol)
3.42          -0.7
3.62          -1.4
3.82          -1.6
4.02          -1.5
4.22          -1.3
4.52          -1.0
4.82          -0.7
5.32          -0.4
5.82          -0.3
6.82          -0.1
7.82          0.0
9.82          0.0